**Calculated proton affinities of CC(C)(CN)C(=O)O (gas phase, 298.15 K, machine-learned potential, ±0.5 kcal/mol)**

| ion formed | atom | proton affinity (kcal/mol) |
| --- | --- | --- |
| CC(C)(C[NH3+])C(=O)O | N | 224.7 |